# Reaction enthalpies from bond strengths (calculated, gas phase, 298.15 K, bond dissociation enthalpies in kcal/mol, ±0.5 kcal/mol)

CC(C)C[N+](=O)[O-] + hydrogen bromide (Br) → CC(CBr)C[N+](=O)[O-] + hydrogen ([H][H]): ΔH 14.3 kcal/mol
  broken: C-H in CC(C)C[N+](=O)[O-] 102.1, Br-H in hydrogen bromide (Br) 87.2
  formed: C-Br in CC(CBr)C[N+](=O)[O-] 70.9, H-H in hydrogen ([H][H]) 104.1